Distorted molecules, computed positions (Å) and forces (eV/Å, ±0.009). Atoms in the order of the SMILES, hydrogens last

**C=C[C@@H](COC)N/C=C\c1ccncc1**

Energy above the relaxed shape: 0.710 eV

atom,x (Å),y (Å),z (Å),Fx (eV/Å),Fy (eV/Å),Fz (eV/Å)
C1,-2.653,3.183,0.941,-0.539,-0.875,-0.777
C2,-2.427,1.882,0.711,0.103,0.829,0.054
C3,-1.133,1.214,1.099,-2.057,-1.724,-2.261
C4,-1.416,0.218,2.159,-2.572,-1.057,0.318
O5,-0.297,-0.485,2.418,2.561,-2.032,1.484
C6,-0.446,-1.525,3.441,0.241,0.856,-1.308
N7,-0.594,0.482,-0.072,-0.936,0.731,0.447
C8,-0.235,1.207,-1.180,2.531,-3.060,-0.272
C9,0.711,0.824,-2.104,-1.642,1.512,0.303
C10,1.453,-0.390,-2.193,0.921,-0.938,0.275
C11,2.686,-0.373,-2.863,-0.108,-3.868,0.957
C12,3.450,-1.588,-2.945,-2.172,1.964,0.696
N13,3.057,-2.727,-2.415,0.036,-0.796,0.296
C14,1.890,-2.730,-1.764,-0.960,-0.907,0.777
C15,1.065,-1.631,-1.606,0.354,1.060,-0.749
H16,-3.560,3.677,0.630,-0.154,-0.120,0.058
H17,-1.905,3.803,1.348,0.776,0.564,0.576
H18,-3.179,1.280,0.203,0.213,-0.059,0.193
H19,-0.442,1.885,1.452,1.642,1.886,0.874
H20,-1.793,0.722,3.045,-0.105,0.320,0.299
H21,-2.229,-0.519,1.859,0.453,0.910,-0.068
H22,-0.762,-1.088,4.376,-0.074,0.208,0.295
H23,0.518,-2.032,3.564,-0.323,0.328,-0.192
H24,-1.200,-2.224,3.093,-0.121,-0.231,0.028
H25,0.035,-0.228,0.218,0.559,-0.550,0.130
H26,-0.681,2.116,-1.262,-1.245,2.453,-0.326
H27,0.890,1.561,-2.882,0.048,-0.131,0.085
H28,3.086,0.451,-3.313,0.689,2.223,-1.000
H29,4.378,-1.575,-3.431,1.180,-0.057,-0.674
H30,1.534,-3.690,-1.303,0.664,0.869,-0.635
H31,0.095,-1.688,-1.137,0.033,-0.309,0.116

**C=C[C@@H](O)C(=O)CO**

Energy above the relaxed shape: 0.512 eV

atom,x (Å),y (Å),z (Å),Fx (eV/Å),Fy (eV/Å),Fz (eV/Å)
C1,1.891,1.114,-1.003,-0.016,-0.015,-0.034
C2,1.500,0.262,-0.060,0.174,-0.342,0.128
C3,0.518,-0.844,-0.305,-0.355,-1.133,0.757
O4,0.977,-2.130,0.153,6.543,4.721,-5.837
C5,-0.790,-0.598,0.432,-0.194,0.170,0.010
O6,-1.253,-1.455,1.156,-0.112,0.148,-0.007
C7,-1.513,0.710,0.242,-0.021,0.002,0.011
O8,-2.763,0.700,0.867,-0.002,0.053,-0.031
H9,2.595,1.906,-0.790,-0.044,-0.003,0.013
H10,1.522,1.037,-2.017,0.013,-0.013,0.003
H11,1.891,0.325,0.949,-0.003,0.018,-0.009
H12,0.266,-0.857,-1.374,0.131,-0.218,0.069
H13,0.391,-2.500,0.646,-6.125,-3.353,4.897
H14,-1.620,0.901,-0.830,0.002,-0.001,0.005
H15,-0.876,1.504,0.643,0.000,0.012,0.003
H16,-2.814,-0.128,1.358,0.008,-0.048,0.022

**C=C(C)/C=C\c1ccc(N)cc1**

Energy above the relaxed shape: 1.089 eV

atom,x (Å),y (Å),z (Å),Fx (eV/Å),Fy (eV/Å),Fz (eV/Å)
C1,0.734,-2.042,-3.294,-0.412,0.213,0.432
C2,0.690,-1.492,-2.069,1.709,-0.131,-2.190
C3,-0.296,-2.025,-1.156,-2.228,1.726,3.518
C4,1.804,-0.540,-1.749,-3.198,-1.420,1.349
C5,1.810,0.247,-0.683,1.035,1.685,0.797
C6,0.799,0.684,0.304,0.032,-1.147,-0.929
C7,1.010,0.679,1.662,0.280,1.062,2.784
C8,0.017,1.151,2.611,1.087,-1.389,-3.587
C9,-1.277,1.445,2.190,1.384,-0.081,-3.249
N10,-2.203,1.925,3.029,-2.202,-0.034,3.016
C11,-1.513,1.433,0.773,2.673,-0.785,-0.474
C12,-0.434,1.082,-0.146,-3.549,0.709,1.034
H13,-0.009,-2.732,-3.620,-0.377,-0.487,-0.085
H14,1.464,-1.776,-4.000,0.878,0.378,-0.782
H15,0.169,-2.104,-0.143,-0.211,-0.588,-0.628
H16,-0.818,-2.952,-1.447,0.551,0.537,-0.036
H17,-1.100,-1.226,-0.850,1.098,-1.388,-0.929
H18,2.660,-0.625,-2.330,1.247,0.027,-1.084
H19,2.700,0.847,-0.588,0.554,-0.001,0.157
H20,2.022,0.442,2.104,-1.231,0.127,-0.721
H21,0.324,1.207,3.591,0.321,0.132,2.142
H22,-3.187,1.821,2.755,0.880,0.082,0.085
H23,-2.070,1.601,4.012,-0.296,0.562,-1.300
H24,-2.449,1.698,0.323,-0.432,0.155,0.180
H25,-0.706,1.077,-1.211,0.408,0.055,0.498

**CN(C)C(=O)/C=C/[C@@H](O)c1ccco1**

Energy above the relaxed shape: 1.702 eV

atom,x (Å),y (Å),z (Å),Fx (eV/Å),Fy (eV/Å),Fz (eV/Å)
C1,1.002,4.173,-0.911,1.730,-1.801,0.052
N2,0.422,3.054,-0.166,-1.047,0.744,-0.088
C3,-0.498,3.533,0.869,0.074,-1.500,0.304
C4,0.751,1.732,-0.427,1.495,3.697,-0.484
O5,1.681,1.471,-1.184,-0.271,-0.269,-0.265
C6,0.051,0.798,0.340,1.848,-6.847,1.139
C7,0.674,-0.478,0.476,-2.170,2.763,-0.359
C8,0.060,-1.696,1.105,-3.183,3.262,-0.681
O9,-1.263,-1.226,1.687,1.172,-1.430,-0.221
C10,-0.201,-2.737,0.122,-0.941,-1.599,5.583
C11,-0.085,-2.878,-1.145,-0.030,-1.122,-2.913
C12,-0.424,-4.219,-1.438,-0.754,-3.363,-0.970
C13,-0.739,-4.874,-0.241,1.582,6.051,-2.877
O14,-0.681,-3.967,0.773,1.209,1.234,-1.185
H15,1.438,3.714,-1.830,0.058,0.620,0.807
H16,0.213,4.827,-1.223,-0.270,0.683,0.172
H17,1.805,4.641,-0.248,-1.072,-0.176,-1.184
H18,-1.381,4.049,0.504,0.091,0.200,-0.472
H19,-0.875,2.693,1.467,0.238,0.344,-0.139
H20,0.049,4.178,1.538,0.124,0.376,0.231
H21,-0.861,0.860,0.835,-1.423,0.595,0.367
H22,1.645,-0.625,0.074,0.716,0.041,-0.469
H23,0.675,-1.948,1.893,1.200,-1.194,1.722
H24,-1.717,-2.048,1.964,0.366,0.716,-0.223
H25,0.187,-2.124,-1.816,0.428,0.810,-0.795
H26,-0.470,-4.754,-2.458,0.214,1.177,1.860
H27,-1.043,-5.799,-0.103,-1.383,-4.011,1.084